Conformers (calculated, isolated molecules, atoms numbered as in the SMILES, hydrogens last, ±0.4 kJ/mol)

N[C@@H](O)CC(=O)CCF:

conformer: shape | relative energy (kJ/mol)
1: H10-N1-C2-O3 -55°; N1-C2-O3-H13 -176°; N1-C2-C4-C5 177°; C2-C4-C5-O6 8°; C4-C5-C7-C8 -176°; hydrogen bond O3-H···O6 2.08 Å | 0.0
2: H10-N1-C2-O3 -55°; N1-C2-O3-H13 -175°; N1-C2-C4-C5 179°; C2-C4-C5-O6 2°; C4-C5-C7-C8 146°; hydrogen bond O3-H···O6 2.10 Å | 0.4

N#Cc1csc(S)n1:

conformer: shape; relative energy (kJ/mol)
1: S5-C6-S7-H10 178°; 0.0
2: S5-C6-S7-H10 -1°; 2.3

FC(F)(F)OCC#CC1CCC1:

conformer: shape | relative energy (kJ/mol)
1: F1-C2-O5-C6 180°; C2-O5-C6-C7 179° | 0.0
2: F1-C2-O5-C6 -180°; C2-O5-C6-C7 180° | 0.3
3: F1-C2-O5-C6 180°; C2-O5-C6-C7 -180° | 0.4
4: F1-C2-O5-C6 57°; C2-O5-C6-C7 -91° | 0.9
5: F1-C2-O5-C6 57°; C2-O5-C6-C7 -90° | 1.4